## Computed bonds broken and formed (isolated molecules, 298.15 K, bond dissociation enthalpies in kJ/mol, from a machine-learned potential, ±2 kJ/mol)

NC(=O)CCCC1CC1 + S → NC(=O)CS + CCC1CC1; broken C-C in NC(=O)CCCC1CC1 362.0, S-H in S 380.5; formed C-S in NC(=O)CS 299.2, C-H in CCC1CC1 424.2; ΔH 742.5 - 723.4 = 19.1 kJ/mol

NC(=O)CCCCCO + CCl → CC(N)=O + OCCCCCCl; broken C-C in NC(=O)CCCCCO 369.2, C-Cl in CCl 349.7; formed C-C in CC(N)=O 366.9, C-Cl in OCCCCCCl 356.8; ΔH 718.9 - 723.7 = -4.8 kJ/mol